Distorted molecules, calculated positions (Å) and forces (kJ/mol/Å, ±0.9). Atoms in the order of the SMILES, hydrogens last

# CC(=O)O[C@H](O)/C=C/OC(F)(F)F

Energy above the relaxed shape: 20.6 kJ/mol

{"atoms": ["C", "C", "O", "O", "C", "O", "C", "C", "O", "C", "F", "F", "F", "H", "H", "H", "H", "H", "H", "H"],
 "positions": [[-2.805, 2.108, -1.639], [-2.247, 1.543, -0.37], [-2.571, 1.876, 0.746], [-1.309, 0.612, -0.614], [-0.75, 0.01, 0.581], [-0.101, 0.981, 1.36], [0.15, -1.075, 0.107], [1.421, -1.129, 0.475], [2.21, -2.173, 0.027], [3.513, -2.099, 0.362], [4.096, -1.006, -0.13], [3.694, -2.075, 1.683], [4.118, -3.16, -0.13], [-3.181, 1.305, -2.268], [-3.595, 2.812, -1.406], [-2.007, 2.608, -2.184], [-1.598, -0.386, 1.142], [-0.707, 1.525, 1.711], [-0.272, -1.825, -0.545], [1.892, -0.406, 1.122]],
 "forces": [[2.0, 0.6, -1.1], [-7.2, 6.0, 9.3], [-5.5, -2.5, -10.4], [8.9, -9.6, 1.5], [-33.2, 78.8, 44.4], [370.9, -372.6, -241.2], [21.5, 23.9, 20.7], [-2.1, -2.1, -3.1], [-5.6, 2.0, 0.6], [6.8, -1.3, 1.4], [-0.5, 0.0, 0.3], [-1.1, -0.2, -1.3], [-1.3, 1.4, 0.6], [-0.4, -0.1, 0.2], [0.5, -0.8, 0.4], [-0.7, 0.2, -0.4], [-1.2, -7.4, -4.1], [-348.3, 277.2, 179.7], [-3.6, 3.6, 0.6], [0.0, 3.0, 1.9]]}

# CO[C@H](O)/C=C/C(=O)c1ccncc1

Energy above the relaxed shape: 589.6 kJ/mol

{"atoms": ["C", "O", "C", "O", "C", "C", "C", "O", "C", "C", "C", "N", "C", "C", "H", "H", "H", "H", "H", "H", "H", "H", "H", "H", "H"],
 "positions": [[-1.552, 2.422, 3.094], [-0.737, 1.768, 2.115], [0.422, 1.332, 2.458], [1.28, 2.374, 2.857], [1.03, 0.425, 1.535], [0.404, 0.17, 0.35], [1.118, -0.716, -0.513], [2.493, -0.866, -0.503], [0.465, -1.332, -1.746], [1.11, -1.634, -2.872], [0.406, -2.366, -4.01], [-0.797, -2.384, -4.039], [-1.648, -1.87, -2.965], [-0.913, -1.304, -1.845], [-1.677, 1.718, 3.949], [-1.271, 3.322, 3.524], [-2.532, 2.521, 2.71], [0.272, 0.705, 3.555], [1.451, 2.747, 2.048], [2.004, -0.074, 1.752], [-0.507, 0.222, 0.126], [2.353, -1.759, -3.013], [1.002, -2.634, -4.636], [-2.558, -1.987, -3.002], [-1.574, -0.85, -1.055]],
 "forces": [[-28.8, -316.7, 78.4], [-406.6, 203.6, -192.1], [163.8, -201.0, 714.0], [-25.5, -133.2, 213.2], [4.0, -82.2, -217.5], [769.0, -209.4, 285.9], [728.5, -146.8, -289.1], [-646.1, 69.6, 62.2], [9.0, 191.8, 176.4], [454.4, -358.2, -323.1], [76.0, 643.7, 1037.1], [-951.4, -66.7, 47.9], [1409.9, 139.5, 83.6], [-497.6, -88.7, -121.8], [27.0, 23.6, -35.3], [135.0, 173.1, 11.5], [-74.6, 15.0, -87.6], [55.6, 113.7, -233.5], [115.7, 202.2, -269.4], [-81.7, 85.6, -23.9], [-698.8, 167.8, -120.2], [-342.0, 85.0, 93.6], [596.0, -345.8, -757.7], [-878.4, -95.9, -67.5], [87.7, -69.5, -65.3]]}